Calculated bond strengths (isolated molecules, 298.15 K, from a machine-learned potential, ±2 kJ/mol)

**COC(=O)c1cnc(C(=O)O)nc1**

bond: radicals formed | bond dissociation enthalpy (kJ/mol)
- C-O: methyl radical ([CH3]) + [O]C(=O)c1cnc(C(=O)O)nc1 | 381.4
- C-O: methoxy radical (C[O]) + O=[C]c1cnc(C(=O)O)nc1 | 429.7
- C-C: CO[C]=O + O=C(O)c1nc[c]cn1 | 452.9
- C-C: COC(=O)c1cn[c]nc1 + O=[C]O | 411.5
- C-O: COC(=O)c1cnc([C]=O)nc1 + hydroxyl radical ([OH]) | 456.1
- C-H: [CH2]OC(=O)c1cnc(C(=O)O)nc1 + hydrogen atom ([H]) | 418.3
- C-H: COC(=O)c1[c]nc(C(=O)O)nc1 + hydrogen atom ([H]) | 453.6
- O-H: COC(=O)c1cnc(C([O])=O)nc1 + hydrogen atom ([H]) | 461.9

**CON1CCN(C(C)C)CC1**

- C-O: methyl radical ([CH3]) + CC(C)N1CCN([O])CC1 | 226.3
- N-O: methoxy radical (C[O]) + CC(C)N1CC[N]CC1 | 232.6
- C-N: CON1CC[N]CC1 + isopropyl radical (C[CH]C) | 327.9
- C-C: C[CH]N1CCN(OC)CC1 + methyl radical ([CH3]) | 339.3
- C-H: [CH2]ON1CCN(C(C)C)CC1 + hydrogen atom ([H]) | 403.2
- C-H: CON1[CH]CN(C(C)C)CC1 + hydrogen atom ([H]) | 403.0
- C-H: CON1C[CH]N(C(C)C)CC1 + hydrogen atom ([H]) | 384.5
- C-H: CON1CCN([C](C)C)CC1 + hydrogen atom ([H]) | 384.9
- C-H: [CH2]C(C)N1CCN(OC)CC1 + hydrogen atom ([H]) | 423.7

**C=Cc1cccc2cc(C#N)[nH]c12**

- C-C: vinyl radical ([CH]=C) + N#Cc1cc2ccc[c]c2[nH]1 | 491.6
- C-C: C=Cc1cccc2c[c][nH]c12 + [C]#N | 583.6
- C-H: [CH]=Cc1cccc2cc(C#N)[nH]c12 + hydrogen atom ([H]) | 454.0
- C-H: C=[C]c1cccc2cc(C#N)[nH]c12 + hydrogen atom ([H]) | 423.3
- C-H: C=Cc1[c]ccc2cc(C#N)[nH]c12 + hydrogen atom ([H]) | 474.2
- C-H: C=Cc1c[c]cc2cc(C#N)[nH]c12 + hydrogen atom ([H]) | 474.5
- C-H: C=Cc1cc[c]c2cc(C#N)[nH]c12 + hydrogen atom ([H]) | 476.4
- C-H: C=Cc1cccc2[c]c(C#N)[nH]c12 + hydrogen atom ([H]) | 506.1
- N-H: C=Cc1cccc2c1[N]C(C#N)=C2 + hydrogen atom ([H]) | 386.0

**Clc1coc(Cc2ccccc2)n1**

- C-Cl: chlorine atom ([Cl]) + [c]1coc(Cc2ccccc2)n1 | 420.0
- C-C: Clc1co[c]n1 + benzyl radical ([CH2]c1ccccc1) | 423.2
- C-C: [CH2]c1nc(Cl)co1 + phenyl radical ([c]1ccccc1) | 377.5
- C-H: Clc1[c]oc(Cc2ccccc2)n1 + hydrogen atom ([H]) | 514.2
- C-H: Clc1coc([CH]c2ccccc2)n1 + hydrogen atom ([H]) | 333.7
- C-H: Clc1coc(Cc2[c]cccc2)n1 + hydrogen atom ([H]) | 472.2
- C-H: Clc1coc(Cc2c[c]ccc2)n1 + hydrogen atom ([H]) | 471.7
- C-H: Clc1coc(Cc2cc[c]cc2)n1 + hydrogen atom ([H]) | 472.8

**NCc1ccc2cc(C(F)(F)F)oc2c1**

- C-N: amino radical ([NH2]) + [CH2]c1ccc2cc(C(F)(F)F)oc2c1 | 303.9
- C-C: [CH2]N + FC(F)(F)c1cc2cc[c]cc2o1 | 401.0
- C-C: NCc1ccc2c[c]oc2c1 + F[C](F)F | 480.3
- C-F: NCc1ccc2cc([C](F)F)oc2c1 + fluorine atom ([F]) | 489.2
- N-H: [NH]Cc1ccc2cc(C(F)(F)F)oc2c1 + hydrogen atom ([H]) | 419.7
- C-H: N[CH]c1ccc2cc(C(F)(F)F)oc2c1 + hydrogen atom ([H]) | 330.3
- C-H: NCc1[c]cc2cc(C(F)(F)F)oc2c1 + hydrogen atom ([H]) | 473.2
- C-H: NCc1c[c]c2cc(C(F)(F)F)oc2c1 + hydrogen atom ([H]) | 475.0
- C-H: NCc1ccc2[c]c(C(F)(F)F)oc2c1 + hydrogen atom ([H]) | 506.8
- C-H: NCc1[c]c2oc(C(F)(F)F)cc2cc1 + hydrogen atom ([H]) | 482.9

**COCC=C=Cc1ccc(C(F)(F)F)cc1**

- C-O: methyl radical ([CH3]) + [O]CC=C=Cc1ccc(C(F)(F)F)cc1 | 352.4
- C-O: methoxy radical (C[O]) + [CH2]C=C=Cc1ccc(C(F)(F)F)cc1 | 304.3
- C-C: [CH2]OC + [CH]=C=Cc1ccc(C(F)(F)F)cc1 | 293.9
- C-C: [CH]=C=CCOC + FC(F)(F)c1cc[c]cc1 | 404.1
- C-C: COCC=C=Cc1cc[c]cc1 + F[C](F)F | 464.5
- C-F: COCC=C=Cc1ccc([C](F)F)cc1 + fluorine atom ([F]) | 493.2
- C-H: [CH2]OCC=C=Cc1ccc(C(F)(F)F)cc1 + hydrogen atom ([H]) | 402.0
- C-H: CO[CH]C=C=Cc1ccc(C(F)(F)F)cc1 + hydrogen atom ([H]) | 351.0
- C-H: COC[C]=C=Cc1ccc(C(F)(F)F)cc1 + hydrogen atom ([H]) | 350.0
- C-H: COCC=C=[C]c1ccc(C(F)(F)F)cc1 + hydrogen atom ([H]) | 364.3
- C-H: COCC=C=Cc1[c]cc(C(F)(F)F)cc1 + hydrogen atom ([H]) | 475.4
- C-H: COCC=C=Cc1c[c]c(C(F)(F)F)cc1 + hydrogen atom ([H]) | 476.8

**CC(C)C1CCSC1**

- C-C: methyl radical ([CH3]) + C[CH]C1CCSC1 | 368.0
- C-C: isopropyl radical (C[CH]C) + [CH]1CCSC1 | 359.2
- C-H: [CH2]C(C)C1CCSC1 + hydrogen atom ([H]) | 425.7
- C-H: C[C](C)C1CCSC1 + hydrogen atom ([H]) | 406.5
- C-H: CC(C)[C]1CCSC1 + hydrogen atom ([H]) | 405.7
- C-H: CC(C)C1[CH]CSC1 + hydrogen atom ([H]) | 412.6
- C-H: CC(C)C1C[CH]SC1 + hydrogen atom ([H]) | 380.9
- C-H: CC(C)C1[CH]SCC1 + hydrogen atom ([H]) | 381.3

**Brc1nc2ccc(C3CC3)cc2[nH]1**

- C-Br: bromine atom ([Br]) + [c]1nc2ccc(C3CC3)cc2[nH]1 | 349.4
- C-C: Brc1nc2cc[c]cc2[nH]1 + [CH]1CC1 | 472.0
- C-H: Brc1nc2[c]cc(C3CC3)cc2[nH]1 + hydrogen atom ([H]) | 479.6
- C-H: Brc1nc2c[c]c(C3CC3)cc2[nH]1 + hydrogen atom ([H]) | 470.7
- C-H: Brc1nc2ccc([C]3CC3)cc2[nH]1 + hydrogen atom ([H]) | 406.5
- C-H: Brc1nc2ccc(C3[CH]C3)cc2[nH]1 + hydrogen atom ([H]) | 455.0
- C-H: Brc1nc2ccc(C3CC3)[c]c2[nH]1 + hydrogen atom ([H]) | 476.9
- N-H: BrC1=Nc2ccc(C3CC3)cc2[N]1 + hydrogen atom ([H]) | 397.8